**Isomers, calculated (gas phase, 298.15 K)**

C15H19BN2O4S (±1 kcal/mol):

{"isomer": "O=C(N[C@@H]1CC[C@@H]2S[C@@H]2C1)[C@]1(B(O)O)Cc2cnccc2CO1", "delta_h_relative_to_the_lowest_isomer_listed_kcal_per_mol": 0.0}
{"isomer": "CN(CC=O)[C@@]1(Cc2ccc3cnsc3c2B(O)O)CCOC1", "delta_h_relative_to_the_lowest_isomer_listed_kcal_per_mol": 23.7}

C13H18O3 (±0.3 kcal/mol):

{"isomer": "CC(=O)C[C@@H](O)[C@@H](O)Cc1ccc(C)cc1", "delta_h_relative_to_the_lowest_isomer_listed_kcal_per_mol": 0.6}
{"isomer": "CC(=O)C[C@@H](O)[C@H](O)Cc1ccc(C)cc1", "delta_h_relative_to_the_lowest_isomer_listed_kcal_per_mol": 0.0}

C5H9F3O4S (±0.2 kcal/mol):

{"isomer": "C[S@@](=O)C[C@H](O)[C@@H](O)OC(F)(F)F", "delta_h_relative_to_the_lowest_isomer_listed_kcal_per_mol": 1.2}
{"isomer": "C[S@@](=O)C[C@@H](O)[C@@H](O)OC(F)(F)F", "delta_h_relative_to_the_lowest_isomer_listed_kcal_per_mol": 0.0}
{"isomer": "C[S@@](=O)C[C@@H](O)[C@H](O)OC(F)(F)F", "delta_h_relative_to_the_lowest_isomer_listed_kcal_per_mol": 0.5}
{"isomer": "C[S@@](=O)C[C@H](O)[C@H](O)OC(F)(F)F", "delta_h_relative_to_the_lowest_isomer_listed_kcal_per_mol": 0.7}